A relaxed molecule: computed positions (Å); atoms in the order of the SMILES, hydrogens last

C=C(/C=C\Oc1ccccc1)CC(C)=O:

atom x y z
C1 -2.665 0.081 -3.230
C2 -1.732 0.254 -2.283
C3 -2.025 1.114 -1.140
C4 -1.226 1.461 -0.128
O5 0.104 1.125 -0.067
C6 0.586 0.806 1.184
C7 -0.182 0.105 2.104
C8 0.381 -0.234 3.331
C9 1.693 0.112 3.627
C10 2.453 0.805 2.687
C11 1.902 1.157 1.461
C12 -0.406 -0.444 -2.380
C13 -0.136 -1.407 -1.236
C14 1.299 -1.836 -1.068
O15 -1.018 -1.815 -0.517
H16 -3.622 0.578 -3.169
H17 -2.489 -0.561 -4.081
H18 -3.028 1.520 -1.093
H19 -1.574 2.072 0.696
H20 -1.186 -0.201 1.845
H21 -0.209 -0.786 4.048
H22 2.125 -0.159 4.580
H23 3.474 1.077 2.910
H24 2.470 1.701 0.721
H25 0.416 0.273 -2.425
H26 -0.368 -1.028 -3.303
H27 1.736 -2.102 -2.030
H28 1.359 -2.671 -0.377
H29 1.868 -0.995 -0.669